## Enthalpies of isomers of C7H14S2 (calculated, gas phase, 298.15 K, ±0.008 eV)

| isomer | relative enthalpy (eV) |
| --- | --- |
| S[C@@H]1CCC[C@@H](S)CC1 | 0.006 |
| S[C@@H]1CCC[C@H](S)CC1 | 0.000 |